Relaxed molecules, calculated positions (Å). Atoms in the order of the SMILES, hydrogens last

| atom | x (Å) | y (Å) | z (Å) |
| --- | --- | --- | --- |
| C1 | -1.110 | 0.343 | 3.319 |
| C2 | 0.412 | 0.361 | 3.212 |
| C3 | 0.939 | 1.793 | 3.165 |
| C4 | 0.863 | -0.398 | 2.004 |
| C5 | 0.452 | -0.223 | 0.650 |
| C6 | 1.166 | -1.153 | -0.028 |
| C7 | 1.232 | -1.541 | -1.467 |
| C8 | 0.201 | -0.805 | -2.280 |
| C9 | -1.102 | -1.294 | -2.372 |
| C10 | -2.071 | -0.596 | -3.081 |
| C11 | -1.748 | 0.604 | -3.707 |
| C12 | -0.451 | 1.097 | -3.623 |
| C13 | 0.517 | 0.395 | -2.912 |
| O14 | 1.950 | -1.842 | 0.818 |
| N15 | 1.748 | -1.354 | 2.116 |
| H16 | -1.562 | 0.842 | 2.461 |
| H17 | -1.435 | 0.866 | 4.219 |
| H18 | -1.492 | -0.677 | 3.357 |
| H19 | 0.839 | -0.146 | 4.078 |
| H20 | 2.027 | 1.808 | 3.125 |
| H21 | 0.560 | 2.314 | 2.286 |
| H22 | 0.618 | 2.346 | 4.049 |
| H23 | -0.263 | 0.471 | 0.247 |
| H24 | 1.079 | -2.619 | -1.542 |
| H25 | 2.234 | -1.336 | -1.846 |
| H26 | -1.356 | -2.225 | -1.882 |
| H27 | -3.076 | -0.988 | -3.148 |
| H28 | -2.500 | 1.148 | -4.261 |
| H29 | -0.192 | 2.026 | -4.111 |
| H30 | 1.525 | 0.783 | -2.847 |

Bonds of each atom but hydrogen, with their lengths:
C1: C2 1.526, H16 1.091, H17 1.090, H18 1.090
C2: C1 1.526, C3 1.527, C4 1.496, H19 1.091
C3: C2 1.527, H20 1.089, H21 1.090, H22 1.091
C4: C2 1.496, C5 1.426, N15 1.308
C5: C4 1.426, C6 1.354, H23 1.075
C6: C5 1.354, C7 1.492, O14 1.344
C7: C6 1.492, C8 1.505, H24 1.091, H25 1.091
C8: C7 1.505, C9 1.395, C13 1.393
C9: C8 1.395, C10 1.389, H26 1.082
C10: C9 1.389, C11 1.391, H27 1.081
C11: C10 1.391, C12 1.390, H28 1.081
C12: C11 1.390, C13 1.391, H29 1.081
C13: C8 1.393, C12 1.391, H30 1.082
O14: C6 1.344, N15 1.401
N15: C4 1.308, O14 1.401

Aromatic bonds: C4:C5, C4:N15, C5:C6, C6:O14, C8:C9, C8:C13, C9:C10, C10:C11, C11:C12, C12:C13, O14:N15

SMILES: CC(C)c1cc(Cc2ccccc2)on1

| atom | x (Å) | y (Å) | z (Å) |
| --- | --- | --- | --- |
| C1 | -2.778 | -0.597 | 1.081 |
| C2 | -1.316 | -0.986 | 1.158 |
| C3 | -0.421 | -0.081 | 1.955 |
| S4 | -0.947 | 1.199 | 2.807 |
| C5 | 1.049 | -0.415 | 1.884 |
| C6 | 1.799 | 0.555 | 0.951 |
| C7 | 1.265 | 0.525 | -0.454 |
| C8 | 1.636 | -0.499 | -1.328 |
| C9 | 1.091 | -0.579 | -2.604 |
| C10 | 0.165 | 0.369 | -3.027 |
| C11 | -0.207 | 1.397 | -2.167 |
| C12 | 0.342 | 1.473 | -0.891 |
| H13 | -3.224 | -0.544 | 2.073 |
| H14 | -2.891 | 0.383 | 0.620 |
| H15 | -3.327 | -1.325 | 0.488 |
| H16 | -0.878 | -1.055 | 0.155 |
| H17 | -1.200 | -1.989 | 1.586 |
| H18 | 1.178 | -1.436 | 1.518 |
| H19 | 1.481 | -0.344 | 2.881 |
| H20 | 2.855 | 0.285 | 0.954 |
| H21 | 1.710 | 1.560 | 1.364 |
| H22 | 2.357 | -1.240 | -1.003 |
| H23 | 1.394 | -1.377 | -3.269 |
| H24 | -0.259 | 0.308 | -4.019 |
| H25 | -0.923 | 2.139 | -2.491 |
| H26 | 0.047 | 2.272 | -0.223 |

Bonds of each atom but hydrogen, with their lengths:
C1: C2 1.515, H13 1.089, H14 1.089, H15 1.088
C2: C1 1.515, C3 1.502, H16 1.097, H17 1.097
C3: C2 1.502, S4 1.625, C5 1.509
S4: C3 1.625
C5: C3 1.509, C6 1.541, H18 1.092, H19 1.089
C6: C5 1.541, C7 1.503, H20 1.090, H21 1.090
C7: C6 1.503, C8 1.396, C12 1.393
C8: C7 1.396, C9 1.390, H22 1.084
C9: C8 1.390, C10 1.391, H23 1.082
C10: C9 1.391, C11 1.391, H24 1.081
C11: C10 1.391, C12 1.391, H25 1.081
C12: C7 1.393, C11 1.391, H26 1.082

Double bond: C3=S4
Aromatic bonds: C7:C8, C7:C12, C8:C9, C9:C10, C10:C11, C11:C12

SMILES: CCC(=S)CCc1ccccc1